Distorted molecules: calculated positions (Å), displacements from the relaxed shape (Å), forces (eV/Å, ±0.009) and work on the way back, half of force times distance (eV); atoms in the order of the SMILES, hydrogens last

CC(=O)c1ccnc(-c2ccc([N+](=O)[O-])cc2)n1

atom x y z dx dy dz Fx Fy Fz work
C1 2.60 2.79 -1.03 -0.02 -0.02 0.00 0.77 1.74 -0.77 0.03
C2 3.42 1.58 -0.89 0.01 0.03 -0.01 -8.60 -0.59 2.10 0.06
O3 4.54 1.51 -0.96 -0.07 0.02 0.09 8.64 -0.48 -0.94 0.35
C4 2.61 0.31 -0.45 -0.06 0.01 0.04 2.08 0.85 -1.19 0.08
C5 3.34 -0.86 -0.31 -0.01 0.04 0.02 -1.80 0.45 0.15 -0.02
C6 2.56 -1.94 0.05 -0.03 0.06 0.02 3.09 -4.17 0.77 0.16
N7 1.28 -1.96 0.27 0.01 -0.04 0.05 -0.39 1.04 -0.19 0.03
C8 0.75 -0.74 0.04 0.04 -0.01 0.00 -4.64 -1.18 0.20 0.09
C9 -0.75 -0.60 0.13 0.01 0.03 -0.12 -0.37 -3.82 2.03 0.18
C10 -1.44 -1.83 0.58 0.05 -0.07 -0.03 -3.80 6.35 -1.18 0.30
C11 -2.84 -1.74 0.82 0.02 -0.06 0.01 1.80 4.09 -1.64 0.11
C12 -3.47 -0.44 0.60 0.01 0.01 -0.05 1.45 -0.52 0.31 0.00
N13 -4.92 -0.34 0.87 0.01 0.02 0.01 2.29 -1.56 -0.15 0.00
O14 -5.47 -1.38 1.17 0.05 0.00 -0.02 -0.85 0.01 0.14 0.02
O15 -5.40 0.75 0.78 0.05 0.02 0.07 -1.39 1.52 -0.02 0.02
C16 -2.77 0.76 0.25 0.01 0.07 -0.04 0.92 -7.23 0.95 0.27
C17 -1.43 0.61 0.03 -0.02 0.02 -0.06 0.16 -1.19 0.06 0.02
N18 1.30 0.35 -0.32 -0.05 -0.04 -0.01 2.05 2.24 -0.46 0.09
H19 2.07 3.04 -0.13 -0.04 0.00 -0.04 -0.10 -0.12 0.40 0.01
H20 3.25 3.66 -1.33 -0.03 0.04 -0.02 -0.71 -0.90 0.22 0.01
H21 1.86 2.58 -1.77 0.02 -0.10 0.01 -0.56 0.17 -0.54 0.02
H22 4.37 -0.93 -0.51 -0.05 0.02 -0.02 1.09 0.04 -0.08 0.03
H23 3.12 -2.97 0.21 0.08 0.00 0.03 -1.26 2.16 -0.40 0.06
H24 -1.01 -2.70 0.70 -0.04 0.00 -0.03 2.46 -3.79 0.48 0.06
H25 -3.44 -2.52 1.12 0.00 0.02 0.03 -1.01 -1.64 0.60 0.01
H26 -3.28 1.58 0.23 0.03 -0.04 0.06 -2.52 4.72 -0.32 0.14
H27 -0.86 1.44 -0.20 -0.02 -0.02 -0.01 1.22 1.81 -0.54 0.03

Sum of the work: 2.15 eV. Energy above the relaxed shape: 2.12 eV

FC(F)(F)c1cccnc1-c1cccs1

atom x y z dx dy dz Fx Fy Fz work
F1 -1.52 -1.96 -0.24 0.00 0.01 0.01 -0.33 -0.24 0.02 0.00
C2 -0.61 -1.72 -1.17 -0.02 0.01 0.01 1.11 -0.33 -0.42 0.01
F3 -1.20 -1.01 -2.16 -0.03 0.02 0.01 0.31 -0.45 0.40 0.01
F4 -0.25 -2.93 -1.71 0.01 -0.01 0.00 -0.57 1.21 0.48 0.01
C5 0.62 -1.02 -0.58 0.00 0.01 0.04 -0.91 -0.50 -1.31 0.03
C6 1.85 -1.56 -0.91 -0.01 0.02 -0.02 0.98 0.33 0.92 0.01
C7 3.01 -0.99 -0.37 0.01 0.01 -0.01 -0.21 0.19 0.31 0.00
C8 2.83 0.13 0.50 -0.01 0.02 0.05 0.05 -2.32 -2.21 0.08
N9 1.67 0.65 0.72 0.01 -0.01 0.01 -1.10 1.20 0.58 0.01
C10 0.54 0.16 0.18 -0.01 0.03 0.00 1.04 -1.13 -0.02 0.02
C11 -0.65 0.87 0.54 0.01 -0.01 -0.02 -1.18 0.58 0.09 0.01
C12 -1.92 0.88 0.02 0.02 -0.04 -0.02 -0.38 2.44 2.34 0.08
C13 -2.79 1.84 0.70 -0.01 0.01 -0.02 3.24 -0.78 0.88 0.03
C14 -2.13 2.49 1.74 0.00 0.01 0.00 0.30 -1.62 -1.77 0.01
S15 -0.48 1.98 1.85 0.02 -0.01 -0.02 -0.51 0.42 0.16 0.01
H16 1.94 -2.47 -1.50 0.01 -0.01 0.01 -0.17 0.12 -0.11 0.00
H17 3.99 -1.43 -0.56 0.01 -0.02 0.00 -0.50 0.34 0.10 0.01
H18 3.67 0.59 0.91 -0.03 0.01 -0.01 1.26 0.72 0.89 0.02
H19 -2.28 0.34 -0.78 -0.01 0.01 0.02 -0.45 -1.17 -1.56 0.02
H20 -3.79 2.00 0.50 0.02 -0.01 0.04 -1.71 0.21 -0.56 0.03
H21 -2.55 3.19 2.39 -0.02 -0.03 -0.02 -0.26 0.79 0.78 0.02

Sum of the work: 0.41 eV. Energy above the relaxed shape: 0.41 eV